**Geometry, computed (isolated molecules, Å, at the energy minimum)**

49
C17H25ClN2O3S
H -4.636 3.877 -4.913
H 2.945 0.330 2.851
C 1.023 -0.537 1.090
H 1.107 -0.811 3.287
C -1.604 3.041 -3.795
Cl -0.243 -2.336 -2.415
C 0.318 0.230 -1.683
C 0.479 -1.050 2.430
C -1.152 -2.683 4.569
H 1.159 1.620 1.393
H -0.512 -0.628 2.598
H -0.330 -3.559 0.405
H -1.989 -3.148 5.084
H 3.347 1.208 1.380
H 1.408 -3.269 0.488
H -3.951 5.122 -3.877
H 0.711 2.210 -0.998
O 4.728 -0.143 1.903
H 2.087 1.133 -0.879
H -0.416 1.036 0.884
N -0.940 2.119 -3.090
C 1.007 1.198 -0.722
H 4.784 -1.001 2.329
C 0.377 -2.584 2.262
C -1.684 1.349 -2.308
H -0.813 -1.205 0.236
N -3.007 1.407 -2.143
O -1.101 0.389 -1.579
S -1.187 -3.280 2.871
C -3.705 4.266 -4.504
H -3.097 4.623 -5.333
C 2.546 -0.774 1.031
C 0.245 -1.468 0.133
C -2.975 3.213 -3.725
H -0.224 -2.976 5.052
C 0.659 0.904 0.739
C -3.628 2.337 -2.856
H 0.625 0.425 -2.709
H 2.923 -0.747 0.009
H -1.269 -1.602 4.607
C 0.431 -2.852 0.734
C 3.358 0.223 1.844
H 2.763 -1.770 1.420
C 0.617 -1.219 -1.310
H -1.000 3.667 -4.442
H 1.373 -4.111 2.915
H -4.704 2.388 -2.733
O 1.478 -3.155 2.958
H 1.673 -1.408 -1.486

Structure: CS[C@@]1(O)C[C@@H]2[C@@H](Cl)[C@@H](Oc3ncc(C)cn3)CC[C@@]2(CCO)C1

49
C17H25ClN2O3S
H 3.872 0.715 2.546
H 1.423 0.088 2.576
H -4.516 2.878 -2.573
C -0.892 -0.557 0.981
H 2.142 -1.828 1.837
H 3.135 -3.929 0.885
S 3.085 2.542 0.733
H 5.304 1.764 0.230
C 2.717 0.784 0.981
C 1.915 -2.183 0.830
O 3.746 0.174 1.760
N -3.748 0.247 0.046
H 2.295 0.650 -1.132
H 1.381 -2.279 -1.840
C 1.327 0.680 1.666
C -0.596 -2.164 -0.984
H 4.351 2.016 -1.254
H 1.093 -2.886 0.955
H 0.256 0.709 -0.154
Cl -0.908 -1.720 2.350
C 0.762 -1.541 -1.325
H -2.446 -1.721 0.050
H -1.537 0.253 1.313
C 0.481 -0.035 0.622
H 0.609 -0.712 -2.020
N -3.203 1.438 -1.945
H 3.546 -0.487 -0.594
H -6.308 3.794 -0.635
C -2.984 0.519 -1.002
O 4.368 -2.335 0.483
H 3.010 -3.231 -0.723
H -0.468 -3.051 -0.363
H 4.284 -1.653 1.158
H -5.504 0.743 0.997
C 4.579 2.405 -0.265
H 0.923 1.656 1.937
H -7.050 2.460 0.245
H -7.166 2.532 -1.511
C -5.240 1.935 -0.772
C -6.510 2.724 -0.662
O -1.850 -0.173 -1.188
H 4.988 3.408 -0.361
H -1.101 -2.486 -1.895
C 3.115 -2.983 0.336
C -1.530 -1.216 -0.249
C 1.454 -1.016 -0.068
C -4.875 0.963 0.143
C 2.600 -0.024 -0.329
C -4.328 2.128 -1.813

Structure: CS[C@@]1(O)C[C@@H]2[C@H](Cl)[C@@H](Oc3ncc(C)cn3)CC[C@@]2(CCO)C1

49
C17H25ClN2O3S
O 2.889 -0.282 0.012
H 6.217 0.123 2.673
H -0.287 -2.196 -1.654
C -1.494 1.005 -3.906
C -0.030 -1.239 -2.118
O -3.899 1.340 -1.206
H 1.296 -1.550 0.317
H -3.258 1.290 -4.730
H -2.258 0.732 1.356
C -0.902 1.095 -2.509
S -4.360 -0.761 0.345
H -1.926 1.900 0.073
H -2.523 -1.683 -1.231
C 3.370 -0.397 1.257
C -5.168 0.516 1.321
H 0.151 1.347 -2.610
C 1.525 -0.626 -0.221
C 5.088 -0.748 5.044
H -1.367 0.005 -4.329
H 5.753 -1.611 5.088
C 5.175 -0.163 2.576
O -2.888 1.335 -3.847
H -0.076 -1.395 -3.198
N 2.576 -0.833 2.226
H 5.674 0.134 5.295
H -0.988 1.718 -4.560
C -0.842 0.031 -0.145
H -4.470 0.987 2.010
C 3.141 -0.935 3.435
H -1.365 1.949 -2.014
N 4.654 -0.049 1.363
C -2.500 -0.660 -1.615
H -5.955 0.028 1.890
H 0.592 0.421 1.406
H 4.326 -0.876 5.811
H -5.600 1.262 0.661
C 1.396 -0.852 -1.717
H 2.495 -1.288 4.231
H 1.720 0.054 -2.232
H -3.734 1.320 -2.158
H 2.094 -1.640 -2.000
C -2.053 0.841 0.293
C -3.197 0.279 -0.598
C 4.462 -0.615 3.689
H -0.975 -0.971 0.291
Cl 1.036 2.080 -0.152
H -3.020 -0.655 -2.570
C 0.546 0.420 0.320
C -1.041 -0.187 -1.660

Structure: CS[C@@]1(O)C[C@@H]2[C@H](Cl)[C@H](Oc3ncc(C)cn3)CC[C@@]2(CCO)C1

30
C12H14O4
H 3.672 -0.505 0.745
H 1.660 -1.574 -0.210
H 0.044 -1.734 -1.956
C -1.213 0.100 -0.206
H -3.813 -0.590 4.010
O -1.094 -1.096 0.385
H 0.054 -0.604 -3.309
C -2.761 -0.564 3.744
H -2.210 -1.315 4.311
C -2.605 -0.782 2.265
C 2.939 1.762 -1.660
O -1.309 1.143 0.390
H -1.411 1.895 -1.518
H -2.059 -0.614 -2.002
H 4.492 1.639 -0.180
C 3.611 1.170 -0.596
C 2.016 -0.634 -0.614
H -2.346 0.412 4.000
O -1.327 1.286 -2.262
H -0.866 -2.029 2.155
H 1.282 1.623 -3.020
H -0.513 -0.289 2.203
C -1.182 -1.050 1.799
C 1.808 1.159 -2.197
C 3.149 -0.033 -0.075
O -3.524 -0.749 1.486
C 0.080 -0.678 -2.222
C -1.199 -0.000 -1.715
C 1.331 -0.046 -1.678
H 3.297 2.695 -2.073

Structure: CC(=O)COC(=O)[C@@H](O)Cc1ccccc1

19
C5H11NOSi
H -1.323 3.033 -0.541
H 2.495 -2.067 -2.095
H 2.736 -0.531 -0.361
H 1.065 -0.765 1.458
C -1.229 0.499 0.515
H 0.160 -1.915 0.478
N -0.685 1.339 2.932
C 0.806 -1.035 0.432
H 2.595 -2.200 0.219
H -0.204 -0.171 -1.253
C -0.937 0.947 1.872
C 0.058 0.112 -0.234
H -2.539 1.322 -1.734
H 0.710 0.986 -0.299
O 1.702 -1.821 -1.617
Si -2.189 1.849 -0.402
H -1.882 -0.375 0.591
C 2.071 -1.400 -0.309
H -3.410 2.193 0.346

Structure: N#C[C@@H]([SiH3])CCCO

33
C14H12ClN5S
H 1.271 -1.847 0.602
N 2.012 2.609 3.109
C -1.058 -0.491 -0.004
Cl 2.969 2.614 -1.180
C 1.943 0.158 0.373
C -2.075 -3.903 -2.068
N 2.736 3.746 1.148
C 2.132 1.444 1.122
H -1.504 3.031 -0.698
C 2.589 2.625 0.499
H -2.327 -4.808 -2.603
H -0.785 -1.332 1.939
C -1.149 -2.988 -0.212
H 1.607 -1.039 2.128
N -1.469 -4.081 -0.867
C -1.394 0.715 -0.587
C 1.167 -0.904 1.141
C -0.323 -0.572 1.307
C -1.406 -1.685 -0.705
N 1.863 1.472 2.418
C -2.371 -0.379 -2.524
H 2.526 4.584 3.031
C -2.054 -1.636 -1.958
H -2.865 -0.353 -3.483
H 1.445 0.383 -0.573
S -1.013 2.227 0.249
N -2.386 -2.766 -2.640
H 2.931 -0.221 0.102
H -2.295 1.724 -2.277
H -0.672 -3.129 0.750
C -2.050 0.762 -1.848
C 2.425 3.677 2.454
H -0.421 0.366 1.854

Structure: Sc1ccc2ncncc2c1CCCc1nncnc1Cl